Calculated reaction thermochemistry (isolated molecules, 298.15 K, ±3 kJ/mol)

| reaction | ΔH (kJ/mol) |
| --- | --- |
| O=c1[nH]cccc1[N+](=O)[O-] + O (water) → O=c1cccc[nH]1 (2-pyridone) + O[N+](=O)[O-] (nitric acid) | 97 |
| C#CCc1cc(=O)c2cccc(Cl)c2o1 + Cl (hydrogen chloride) → C#CCc1cc(=O)c2ccccc2o1 + ClCl (chlorine) | 113 |
| C=Cc1cc(=O)c2ccccc2o1 → C#Cc1cc(=O)c2ccccc2o1 + [H][H] (hydrogen) | 194 |